Tautomers, computed (isolated molecules, 298.15 K, ±1.9 kJ/mol)

{"tautomer_a": "CN(CN)C(O)=CS(C)(=O)=O", "tautomer_b": "CN(CN)C(=O)CS(C)(=O)=O", "delta_h_a_to_b_kj_per_mol": -55, "delta_g_a_to_b_kj_per_mol": -56, "b_at_equilibrium": ">99"}
{"tautomer_a": "CN(CO)C(O)=CBr", "tautomer_b": "CN(CO)C(=O)CBr", "delta_h_a_to_b_kj_per_mol": -95, "delta_g_a_to_b_kj_per_mol": -96, "b_at_equilibrium": ">99"}
{"tautomer_a": "CN(CO)C(O)=CC#N", "tautomer_b": "CN(CO)C(=O)CC#N", "delta_h_a_to_b_kj_per_mol": -56, "delta_g_a_to_b_kj_per_mol": -55, "b_at_equilibrium": ">99"}
{"tautomer_a": "CN(CO)C(O)=CC(C)(C)C", "tautomer_b": "CN(CO)C(=O)CC(C)(C)C", "delta_h_a_to_b_kj_per_mol": -102, "delta_g_a_to_b_kj_per_mol": -104, "b_at_equilibrium": ">99"}